Geometry (computed, isolated molecules, Å, at the energy minimum)

Oc1cccnc1CCC[C@H]1CCO[C@H]2CSCC[C@@H]12, C16H23NO2S

Rotational constants (GHz): 0.725, 0.127, 0.121

43
C16H23NO2S
H 2.65 0.73 -4.90
H -0.72 -1.53 -0.90
C -1.08 -0.21 -2.59
H 2.61 0.58 0.92
H 1.18 0.10 -1.06
C -2.54 1.89 2.59
C -0.89 -0.47 -1.09
H -2.98 2.87 2.43
H 0.76 -1.01 1.07
H -1.25 -2.60 -2.80
H -0.57 2.45 1.99
H -2.17 -0.58 4.12
C -1.40 0.16 4.33
H 1.55 1.91 1.34
H -1.59 1.85 0.68
H -3.30 1.14 2.36
C 0.32 -2.01 -3.70
O -0.52 -3.00 -3.28
C 1.43 -2.38 -4.45
C 1.96 0.57 2.96
C 2.00 -0.07 -4.57
H -1.21 0.85 -2.77
C 0.27 0.33 -0.50
H 1.59 -3.43 -4.67
H -1.99 -0.71 -2.94
N 0.94 0.29 -3.85
C -0.28 0.00 3.33
C -0.70 0.30 1.88
C 1.72 0.85 1.49
H -1.82 -0.21 -0.58
C 0.52 0.05 0.97
S -2.15 1.80 4.35
H 2.74 1.22 3.36
H 0.09 1.40 -0.66
O 0.80 0.83 3.73
H -1.02 -0.01 5.34
C 0.10 -0.65 -3.42
H 0.05 -1.05 3.37
H 3.16 -1.63 -5.47
H 2.26 -0.47 3.10
C 2.29 -1.39 -4.89
C -1.31 1.69 1.73
H -1.48 -0.44 1.63

Oc1cccnc1CCC[C@H]1CCO[C@@H]2CSCC[C@H]12, C16H23NO2S

Rotational constants (GHz): 0.521, 0.185, 0.154

43
C16H23NO2S
H -0.35 1.67 3.46
H 0.49 -0.71 0.67
H -1.21 0.92 -0.17
H -2.48 -0.21 0.25
H 2.07 4.71 -0.85
H -0.28 -4.33 1.16
C 0.87 -3.18 -2.49
H -0.83 -3.57 -1.24
O 0.89 -3.24 -0.15
H -2.25 1.55 1.94
C -0.51 -1.03 0.36
C -0.03 3.56 1.53
H -1.93 -0.02 2.65
H -1.43 -1.38 -1.55
H 1.13 -0.21 -3.96
H -0.62 -0.17 -3.73
N 1.44 1.83 0.78
H 0.32 0.52 -1.64
C 0.55 4.47 0.66
C -1.54 0.72 1.94
H 0.51 0.40 2.59
C 0.44 2.24 1.57
S 0.13 -2.40 -3.94
H -1.26 4.82 2.26
C -0.91 -2.25 1.18
C 0.16 -3.34 1.07
C -1.48 0.13 0.54
H 2.81 2.33 -0.67
O -1.05 3.89 2.37
H 0.91 -3.22 1.86
H 0.91 -4.25 -2.69
H 1.53 -0.73 -1.63
C -0.20 1.23 2.48
C 0.50 -0.52 -1.91
H 0.20 5.49 0.62
C 0.31 -0.66 -3.42
H 1.89 -2.83 -2.35
C 0.05 -2.91 -1.24
C 2.00 2.71 -0.06
C 1.59 4.03 -0.16
H -1.05 -2.00 2.23
C -0.42 -1.44 -1.12
H -1.87 -2.62 0.81

Oc1ccncc1C(F)F, C6H5F2NO

Rotational constants (GHz): 2.231, 1.178, 0.789

15
C6H5F2NO
C 1.55 -1.64 -0.36
H 2.10 -1.01 1.63
H -0.84 -0.49 -2.22
N 0.76 -1.51 -1.43
C -0.20 -0.59 -1.36
H 2.33 -2.39 -0.43
C 1.43 -0.88 0.79
F -1.21 2.37 0.34
C -1.58 1.17 -0.23
F -2.01 1.45 -1.48
H -0.23 1.58 1.82
C -0.42 0.23 -0.25
C 0.43 0.09 0.85
H -2.43 0.80 0.34
O 0.33 0.82 1.98

Oc1ccncc1OC(F)(F)F, C6H4F3NO2

Rotational constants (GHz): 1.841, 0.701, 0.568

16
C6H4F3NO2
H 1.48 1.83 -0.07
C -1.25 -0.78 -0.36
F 2.06 -0.04 -2.97
O 0.50 0.41 -1.55
C -0.67 0.62 1.90
H -1.50 -1.33 -1.26
C -1.68 -0.32 1.82
C 0.09 0.86 0.76
C -0.21 0.13 -0.38
C 1.47 -0.48 -1.88
O 1.07 1.78 0.80
H -2.29 -0.53 2.69
N -1.99 -1.02 0.72
F 2.39 -0.59 -0.92
F 0.99 -1.70 -2.11
H -0.47 1.17 2.81

Oc1cnc(C(F)F)[nH]1, C4H4F2N2O

Rotational constants (GHz): 3.693, 1.010, 0.923

13
C4H4F2N2O
C 0.59 -1.58 -0.13
C -0.37 -1.05 -0.95
H -1.23 0.89 -0.94
H 1.02 -2.56 -0.14
O -1.09 -1.50 -1.99
N 0.98 -0.62 0.79
C 0.34 1.72 1.26
F -0.87 2.05 1.78
F 0.68 2.74 0.43
C 0.26 0.44 0.52
H -0.82 -2.41 -2.18
N -0.58 0.23 -0.53
H 1.07 1.65 2.07